**Vibrations, computed (gas phase, harmonic)**

O=C(CBr)Nc1cccc([N+](=O)[O-])c1, C8H7BrN2O3

Frequencies (harmonic, cm-1): 22, 41, 52, 70, 81, 160, 169, 229, 258, 318, 376, 416, 434, 464, 529, 545, 569, 635, 656, 689, 706, 735, 752, 822, 844, 894, 905, 922, 949, 1004, 1012, 1018, 1107, 1121, 1182, 1186, 1250, 1255, 1270, 1332, 1355, 1386, 1451, 1462, 1526, 1588, 1595, 1647, 1671, 1748, 3118, 3186, 3206, 3213, 3243, 3256, 3578
Zero-point energy: 93.2 kcal/mol
Entropy at 298.15 K (vibrations below 60 cm^-1 counted as 60): 485.2 J/(mol K)
Rotational constants (GHz): 0.944, 0.222, 0.180

O=C(CC(F)(F)F)Nc1cccc(C(F)(F)F)c1, C10H7F6NO

Frequencies (harmonic, cm-1): 9, 17, 38, 45, 64, 109, 128, 147, 206, 247, 258, 299, 328, 348, 365, 403, 434, 461, 502, 530, 540, 552, 572, 589, 616, 651, 660, 697, 711, 743, 808, 817, 860, 893, 895, 941, 953, 996, 1009, 1017, 1093, 1101, 1123, 1180, 1193, 1195, 1213, 1243, 1267, 1288, 1313, 1348, 1353, 1367, 1386, 1461, 1471, 1535, 1596, 1650, 1669, 1768, 3088, 3163, 3186, 3200, 3221, 3259, 3626
Zero-point energy: 104.4 kcal/mol
Entropy at 298.15 K (vibrations below 60 cm^-1 counted as 60): 535.9 J/(mol K)
Rotational constants (GHz): 0.806, 0.178, 0.155

O=C(CC(F)(F)F)Nc1cccc(C2CC2)c1, C12H12F3NO

Frequencies (harmonic, cm-1): 11, 17, 38, 45, 69, 113, 129, 145, 202, 254, 260, 296, 336, 350, 401, 449, 475, 502, 506, 539, 552, 577, 619, 625, 681, 708, 716, 786, 802, 818, 830, 858, 882, 889, 929, 932, 948, 957, 1002, 1007, 1020, 1056, 1080, 1089, 1100, 1113, 1132, 1186, 1190, 1192, 1205, 1229, 1263, 1272, 1286, 1314, 1341, 1352, 1385, 1407, 1449, 1470, 1473, 1514, 1531, 1596, 1640, 1662, 1763, 3087, 3145, 3147, 3151, 3157, 3162, 3183, 3199, 3232, 3245, 3260, 3630
Zero-point energy: 140.3 kcal/mol
Entropy at 298.15 K (vibrations below 60 cm^-1 counted as 60): 527.7 J/(mol K)
Rotational constants (GHz): 0.858, 0.219, 0.184

O=C(CC(F)(F)F)Nc1cccc(CO)c1, C10H10F3NO2

Frequencies (harmonic, cm-1): 16, 35, 42, 47, 72, 116, 139, 185, 226, 258, 262, 319, 345, 361, 398, 425, 450, 502, 536, 544, 555, 581, 622, 625, 684, 705, 728, 802, 830, 862, 892, 914, 926, 954, 985, 1002, 1012, 1028, 1070, 1101, 1119, 1187, 1191, 1193, 1211, 1264, 1275, 1287, 1314, 1341, 1355, 1380, 1386, 1418, 1462, 1470, 1510, 1530, 1596, 1645, 1664, 1764, 3029, 3087, 3090, 3162, 3170, 3178, 3198, 3260, 3630, 3835
Zero-point energy: 122.0 kcal/mol
Entropy at 298.15 K (vibrations below 60 cm^-1 counted as 60): 517.5 J/(mol K)
Rotational constants (GHz): 0.917, 0.258, 0.212

O=C(CC(F)(F)F)Nc1cccc(Cl)c1, C9H7ClF3NO

Frequencies (harmonic, cm-1): 17, 37, 45, 70, 116, 163, 188, 237, 259, 263, 346, 378, 409, 434, 447, 500, 538, 547, 570, 584, 617, 674, 694, 710, 790, 799, 858, 869, 892, 922, 951, 997, 1001, 1014, 1098, 1104, 1130, 1187, 1194, 1249, 1263, 1285, 1313, 1337, 1348, 1386, 1443, 1471, 1521, 1585, 1643, 1647, 1767, 3087, 3162, 3188, 3198, 3222, 3263, 3627
Zero-point energy: 95.3 kcal/mol
Entropy at 298.15 K (vibrations below 60 cm^-1 counted as 60): 489.1 J/(mol K)
Rotational constants (GHz): 1.055, 0.235, 0.202

O=C(CC(F)(F)F)Nc1cccc(O)c1, C9H8F3NO2

Frequencies (harmonic, cm-1): 21, 36, 56, 76, 125, 156, 230, 254, 262, 324, 348, 371, 394, 454, 458, 502, 534, 540, 552, 571, 606, 632, 688, 698, 736, 785, 810, 866, 878, 886, 939, 980, 982, 1002, 1015, 1095, 1108, 1176, 1192, 1202, 1208, 1268, 1289, 1303, 1325, 1350, 1376, 1383, 1472, 1492, 1538, 1593, 1659, 1669, 1762, 3088, 3164, 3178, 3200, 3219, 3227, 3630, 3839
Zero-point energy: 104.0 kcal/mol
Entropy at 298.15 K (vibrations below 60 cm^-1 counted as 60): 482.6 J/(mol K)
Rotational constants (GHz): 1.440, 0.275, 0.246